Computed molecules in contact (isolated molecules, best geometry found, against the relaxed molecules far apart, from a machine-learned potential, ±0.1 kcal/mol)

| pair | interaction energy (kcal/mol) |
| --- | --- |
| CSC1CC1 with CNC | -4.5 |